Computed bond strengths of C=CC(C)(C)CS(C)(=O)=O (gas phase, 298.15 K, machine-learned potential, ±0.02 eV):

| bond | radicals formed | bond dissociation enthalpy (eV) |
| --- | --- | --- |
| C-H | [CH]=CC(C)(C)CS(C)(=O)=O + [H] (hydrogen atom) | 4.806 |
| C-H | C=[C]C(C)(C)CS(C)(=O)=O + [H] (hydrogen atom) | 4.664 |
| C-H | [CH2]S(=O)(=O)CC(C)(C)C=C + [H] (hydrogen atom) | 4.535 |
| C-H | [CH2]C(C)(C=C)CS(C)(=O)=O + [H] (hydrogen atom) | 4.471 |
| C-H | C=CC(C)(C)[CH]S(C)(=O)=O + [H] (hydrogen atom) | 4.324 |
| C-C | [CH]=C (vinyl radical) + C[C](C)CS(C)(=O)=O | 4.060 |
| C-C | C=C[C](C)C + [CH2]S(C)(=O)=O | 3.210 |
| C-S | [CH2]C(C)(C)C=C + C[S](=O)=O | 3.076 |
| C-S | C=CC(C)(C)C[S](=O)=O + [CH3] (methyl radical) | 3.058 |
| C-C | C=C[C](C)CS(C)(=O)=O + [CH3] (methyl radical) | 3.035 |